**Computed bond dissociation enthalpy by substituent (gas phase, 298.15 K, ±0.6 kcal/mol)**

substituent: molecule; product; bond dissociation enthalpy (kcal/mol)
dimethylamino: CN(C)c1cccnc1OS(=O)(=O)O; CN(C)c1c[c]cnc1OS(=O)(=O)O + [H]; 114.6
benzyl: O=S(=O)(O)Oc1ncccc1Cc1ccccc1; O=S(=O)(O)Oc1nc[c]cc1Cc1ccccc1 + [H]; 115.1
acetamido: CC(=O)Nc1cccnc1OS(=O)(=O)O; CC(=O)Nc1c[c]cnc1OS(=O)(=O)O + [H]; 115.1
vinyl: C=Cc1cccnc1OS(=O)(=O)O; C=Cc1c[c]cnc1OS(=O)(=O)O + [H]; 115.3
chloro: O=S(=O)(O)Oc1ncccc1Cl; O=S(=O)(O)Oc1nc[c]cc1Cl + [H]; 115.5
H: O=S(=O)(O)Oc1ccccn1 (2-sulfooxypyridine); O=S(=O)(O)Oc1cc[c]cn1 + [H]; 115.6
carboxy: O=C(O)c1cccnc1OS(=O)(=O)O; O=C(O)c1c[c]cnc1OS(=O)(=O)O + [H]; 115.8
nitro: O=[N+]([O-])c1cccnc1OS(=O)(=O)O; O=[N+]([O-])c1c[c]cnc1OS(=O)(=O)O + [H]; 116.2

vinyl: C=CCC(=O)COO; C=C[CH]C(=O)COO + [H]; 81.6
phenyl: O=C(COO)Cc1ccccc1; O=C([CH]c1ccccc1)COO + [H]; 83.3
cyclopropyl: O=C(COO)CC1CC1; O=C([CH]C1CC1)COO + [H]; 87.4
chloro: O=C(CCl)COO; O=C([CH]Cl)COO + [H]; 89.3
isopropyl: CC(C)CC(=O)COO; CC(C)[CH]C(=O)COO + [H]; 91.9
H: CC(=O)COO; [CH2]C(=O)COO + [H]; 96.4
trifluoromethyl: O=C(COO)CC(F)(F)F; O=C([CH]C(F)(F)F)COO + [H]; 98.5
methylsulfonyl: CS(=O)(=O)CC(=O)COO; CS(=O)(=O)[CH]C(=O)COO + [H]; 101.3

tert-butyl: CC(C)(C)C(CN)NC(=O)c1ccccc1; CC(C)(C)C(CN)NC(=O)c1c[c]ccc1 + [H]; 112.6
dimethylamino: CN(C)C(CN)NC(=O)c1ccccc1; CN(C)C(CN)NC(=O)c1c[c]ccc1 + [H]; 112.7
cyclopropyl: NCC(NC(=O)c1ccccc1)C1CC1; NCC(NC(=O)c1c[c]ccc1)C1CC1 + [H]; 112.7
vinyl: C=CC(CN)NC(=O)c1ccccc1; C=CC(CN)NC(=O)c1c[c]ccc1 + [H]; 112.7
ethynyl: C#CC(CN)NC(=O)c1ccccc1; C#CC(CN)NC(=O)c1c[c]ccc1 + [H]; 112.7
acetyl: CC(=O)C(CN)NC(=O)c1ccccc1; CC(=O)C(CN)NC(=O)c1c[c]ccc1 + [H]; 112.7
methoxycarbonyl: COC(=O)C(CN)NC(=O)c1ccccc1; COC(=O)C(CN)NC(=O)c1c[c]ccc1 + [H]; 112.8
mercapto: NCC(S)NC(=O)c1ccccc1; NCC(S)NC(=O)c1c[c]ccc1 + [H]; 112.8
carbamoyl: NCC(NC(=O)c1ccccc1)C(N)=O; NCC(NC(=O)c1c[c]ccc1)C(N)=O + [H]; 112.8
cyano: N#CC(CN)NC(=O)c1ccccc1; N#CC(CN)NC(=O)c1c[c]ccc1 + [H]; 112.9
carboxy: NCC(NC(=O)c1ccccc1)C(=O)O; NCC(NC(=O)c1c[c]ccc1)C(=O)O + [H]; 113.1
isopropyl: CC(C)C(CN)NC(=O)c1ccccc1; CC(C)C(CN)NC(=O)c1c[c]ccc1 + [H]; 113.7